**Reaction energies (calculated, gas phase, 298.15 K, from a machine-learned potential, ±3 kJ/mol)**

reaction	type	heat of reaction (kJ/mol)
CC(=O)OCNCCO + methane, C -> ethane, CC + O=COCNCCO	exchange of groups with methane	51.2
CC(=O)OCNCCO -> C=CNCOC(C)=O + water, O	loss of water	16.5
NC(C(=O)OCC(=O)O)C(F)(F)F + water, O -> NC(C(=O)O)C(F)(F)F + O=C(O)CO	hydrolysis of the C(=O)-O bond	5.5
NC(C(=O)OCC(=O)O)C(F)(F)F -> COC(=O)C(N)C(F)(F)F + carbon dioxide, O=C=O	loss of carbon dioxide	-36.1
OC(O)CCc1ccccc1 + nitric acid, O[N+](=O)[O-] -> O=[N+]([O-])c1ccc(CCC(O)O)cc1 + water, O	nitration of the aromatic ring with nitric acid	-129.9
OC(O)CCc1ccccc1 + methane, C -> CCCc1ccccc1 + OCO	exchange of groups with methane	35.2
O=C(O)c1nccc(CO)n1 + methanol, CO -> COC(=O)c1nccc(CO)n1 + water, O	esterification with methanol	-12.6
O=C(O)c1nccc(CO)n1 + nitric acid, O[N+](=O)[O-] -> O=C(O)c1nc(CO)cc([N+](=O)[O-])n1 + water, O	nitration of the aromatic ring with nitric acid	-101.1